**Bond dissociation enthalpies, computed (isolated molecules, 298.15 K, from a machine-learned potential, ±0.019 eV)**

Clc1cnoc1

bond: radicals formed; bond dissociation enthalpy (eV)
C-Cl: chlorine atom, [Cl] + [c]1cnoc1; 4.350
C-H: Clc1[c]noc1 + hydrogen atom, [H]; 5.141
C-H: Clc1[c]onc1 + hydrogen atom, [H]; 5.223

C=CCC1C=CCCC1

C-C: vinyl radical, [CH]=C + [CH2]C1C=CCCC1; 4.384
C-C: allyl radical, [CH2]C=C + [CH]1C=CCCC1; 2.557
C-H: [CH]=CCC1C=CCCC1 + hydrogen atom, [H]; 4.819
C-H: C=[C]CC1C=CCCC1 + hydrogen atom, [H]; 4.668
C-H: C=C[CH]C1C=CCCC1 + hydrogen atom, [H]; 3.723
C-H: C=CC[C]1C=CCCC1 + hydrogen atom, [H]; 3.563
C-H: C=CCC1[C]=CCCC1 + hydrogen atom, [H]; 4.744
C-H: C=CCC1C=[C]CCC1 + hydrogen atom, [H]; 4.728
C-H: C=CCC1C=C[CH]CC1 + hydrogen atom, [H]; 3.633
C-H: C=CCC1C=CC[CH]C1 + hydrogen atom, [H]; 4.279
C-H: C=CCC1[CH]CCC=C1 + hydrogen atom, [H]; 4.295

CP(C)C1OC1F

C-P: methyl radical, [CH3] + C[P]C1OC1F; 3.243
C-P: C[P]C + FC1[CH]O1; 3.381
C-F: CP(C)C1[CH]O1 + fluorine atom, [F]; 5.276
C-H: [CH2]P(C)C1OC1F + hydrogen atom, [H]; 4.291
C-H: CP(C)[C]1OC1F + hydrogen atom, [H]; 4.264
C-H: CP(C)C1O[C]1F + hydrogen atom, [H]; 4.551